Electron affinities of radicals, computed (gas phase, 298.15 K, from a machine-learned potential, ±2 kJ/mol):

radical: anion, electron affinity (kJ/mol)
CC(C)(C)[CH]C(=O)NCC(C)(C)C: CC(C)(C)[CH-]C(=O)NCC(C)(C)C, 151
NC(=O)[CH]Oc1cccc(S)c1: NC(=O)[CH-]Oc1cccc(S)c1, 158
NC(=O)[C]1CC(Cl)C1: NC(=O)[C-]1CC(Cl)C1, 165
NC(=O)[CH]Cc1cccc(C(=O)O)c1: NC(=O)[CH-]Cc1cccc(C(=O)O)c1, 180
[NH]c1ccc(CC(O)O)cc1: [NH-]c1ccc(CC(O)O)cc1, 188
[CH2]C(=O)OCCc1cccc(CO)c1: [CH2-]C(=O)OCCc1cccc(CO)c1, 197
O=C([CH]c1ccccc1)ON=CCO: O=C([CH-]c1ccccc1)ON=CCO, 217
CC(=O)OCCc1cccc(C[O])c1: CC(=O)OCCc1cccc(C[O-])c1, 238
Nc1ccc(CC([O])O)cc1: Nc1ccc(CC([O-])O)cc1, 248
NC(=O)COc1cccc([S])c1: NC(=O)COc1cccc([S-])c1, 253
CC(C)(C)C[N]C(=O)CC(C)(C)C: CC(C)(C)C[N-]C(=O)CC(C)(C)C, 270
[O]CC=NOC(=O)Cc1ccccc1: O=C(Cc1ccccc1)ON=CC[O-], 274
[NH]C(=O)CCc1cccc(C(=O)O)c1: [NH-]C(=O)CCc1cccc(C(=O)O)c1, 302
[NH]C(=O)C1CC(Cl)C1: [NH-]C(=O)C1CC(Cl)C1, 307
[NH]C(=O)COc1cccc(S)c1: [NH-]C(=O)COc1cccc(S)c1, 322
NC(=O)CCc1cccc(C([O])=O)c1: NC(=O)CCc1cccc(C(=O)[O-])c1, 367